Acidities, computed (isolated molecules, 298.15 K, machine-learned potential, ±2 kJ/mol)

**CON1CC(NC(C)=O)CC1=O**

ion formed	atom	deprotonation enthalpy (kJ/mol)
CON1CC([N-]C(C)=O)CC1=O	N	1453
CON1CC(NC(C)=O)[CH-]C1=O	C	1487
[CH2-]C(=O)NC1CC(=O)N(OC)C1	C	1538

**CS(=O)(=O)CNCCc1ccccc1**

ion formed	atom	deprotonation enthalpy (kJ/mol)
[CH2-]S(=O)(=O)CNCCc1ccccc1	C	1514
CS(=O)(=O)[CH-]NCCc1ccccc1	C	1541